**Reaction enthalpies from bond strengths (calculated, gas phase, 298.15 K, bond dissociation enthalpies in kcal/mol, from a machine-learned potential, ±0.5 kcal/mol)**

NC(CCl)CC=O + chloromethane (CCl) → methane (C) + NC(CCl)C(Cl)C=O: ΔH -3.4 kcal/mol
  broken: H-C in NC(CCl)CC=O 94.0, C-Cl in chloromethane (CCl) 83.6
  formed: H-C in methane (C) 104.7, C-Cl in NC(CCl)C(Cl)C=O 76.3

NCCC(N)CC=O + hydrogen fluoride (F) → NC(F)CC=O + ethylamine (CCN): ΔH 3.5 kcal/mol
  broken: C-C in NCCC(N)CC=O 82.1, F-H in hydrogen fluoride (F) 136.3
  formed: C-F in NC(F)CC=O 113.2, C-H in ethylamine (CCN) 101.7

Nc1ccc(CC(CC=O)C2CCC2)cc1 + hydrogen chloride (Cl) → Nc1ccc(CCl)cc1 + O=CCCC1CCC1: ΔH 8.7 kcal/mol
  broken: C-C in Nc1ccc(CC(CC=O)C2CCC2)cc1 75.6, Cl-H in hydrogen chloride (Cl) 103.0
  formed: C-Cl in Nc1ccc(CCl)cc1 71.4, C-H in O=CCCC1CCC1 98.5